Computed positions (Å), a relaxed molecule. Atoms in the order of the SMILES, hydrogens last

OCC[C@H]1CC[C@@H](B(O)O)C1

atom x y z
O1 1.211 2.351 -2.358
C2 -0.179 2.076 -2.223
C3 -0.514 2.048 -0.748
C4 0.232 0.976 0.031
C5 -0.125 0.960 1.527
C6 -0.045 -0.518 1.980
C7 0.459 -1.310 0.751
B8 -0.035 -2.803 0.713
O9 0.795 -3.893 0.715
O10 -1.376 -3.043 0.673
C11 -0.048 -0.457 -0.421
H12 1.424 2.385 -3.290
H13 -0.423 1.113 -2.684
H14 -0.771 2.848 -2.723
H15 -0.299 3.030 -0.323
H16 -1.592 1.880 -0.645
H17 1.304 1.155 -0.077
H18 -1.137 1.343 1.670
H19 0.541 1.603 2.102
H20 -1.035 -0.875 2.262
H21 0.606 -0.656 2.841
H22 1.554 -1.265 0.739
H23 1.720 -3.651 0.741
H24 -1.568 -3.983 0.651
H25 -1.126 -0.606 -0.539
H26 0.432 -0.709 -1.367